Calculated weakest bonds (isolated molecules, 298.15 K, ±2 kJ/mol):

molecule: weakest bond | bond dissociation enthalpy (kJ/mol)
- COOCCCC[N+](=O)[O-]: O-O | 162
- CC(C)(C)C1CCCC(O[N+](=O)[O-])C1: N-O | 178